Calculated bond lengths and angles (gas phase, atoms numbered as in the SMILES, hydrogens last)

NC1=C[C@H](c2ccncc2)C1

| bond | length (Å) |
| --- | --- |
| N1-C2 | 1.378 |
| C2=C3 | 1.345 |
| C3-C4 | 1.517 |
| C4-C5 | 1.500 |
| C5:C6 | 1.392 |
| C6:C7 | 1.390 |
| C7:N8 | 1.335 |
| N8:C9 | 1.337 |
| C9:C10 | 1.388 |
| C4-C11 | 1.574 |
| C11-C2 | 1.505 |
| C10:C5 | 1.393 |

| angle | value (degrees) |
| --- | --- |
| N1-C2-C3 | 136.5 |
| N1-C2-C11 | 128.3 |
| C3-C2-C11 | 95.0 |
| C2-C3-C4 | 93.7 |
| C3-C4-C5 | 118.3 |
| C3-C4-C11 | 85.8 |
| C5-C4-C11 | 115.6 |
| C4-C5-C6 | 121.3 |
| C4-C5-C10 | 121.8 |
| C6-C5-C10 | 116.9 |
| C5-C6-C7 | 119.5 |
| C6-C7-N8 | 123.9 |
| C7-N8-C9 | 116.4 |
| N8-C9-C10 | 124.0 |

C#CC[C@H]1N[C@H]1CC=C

| bond | length (Å) |
| --- | --- |
| C1#C2 | 1.205 |
| C2-C3 | 1.462 |
| C3-C4 | 1.510 |
| C4-N5 | 1.468 |
| N5-C6 | 1.473 |
| C6-C7 | 1.502 |
| C7-C8 | 1.500 |
| C8=C9 | 1.332 |
| C6-C4 | 1.482 |

| angle | value (degrees) |
| --- | --- |
| C1-C2-C3 | 178.3 |
| C2-C3-C4 | 111.8 |
| C3-C4-N5 | 116.0 |
| C3-C4-C6 | 123.7 |
| N5-C4-C6 | 59.9 |
| C4-N5-C6 | 60.5 |
| N5-C6-C7 | 115.9 |
| N5-C6-C4 | 59.6 |
| C7-C6-C4 | 124.3 |
| C6-C7-C8 | 114.7 |
| C7-C8-C9 | 125.6 |

C#CC[C@H]1N[C@@H]1CC=C

| bond | length (Å) |
| --- | --- |
| C1#C2 | 1.205 |
| C2-C3 | 1.462 |
| C3-C4 | 1.508 |
| C4-N5 | 1.470 |
| N5-C6 | 1.471 |
| C6-C7 | 1.515 |
| C7-C8 | 1.497 |
| C8=C9 | 1.333 |
| C6-C4 | 1.473 |

| angle | value (degrees) |
| --- | --- |
| C1-C2-C3 | 178.4 |
| C2-C3-C4 | 111.9 |
| C3-C4-N5 | 115.2 |
| C3-C4-C6 | 120.8 |
| N5-C4-C6 | 60.0 |
| C4-N5-C6 | 60.1 |
| N5-C6-C7 | 120.3 |
| N5-C6-C4 | 59.9 |
| C7-C6-C4 | 122.7 |
| C6-C7-C8 | 114.0 |
| C7-C8-C9 | 123.7 |

O=C(N[C@H]1CNCO1)c1nc(/C=N\[C@H]2CCN2)n[nH]1

| bond | length (Å) |
| --- | --- |
| O1=C2 | 1.223 |
| C2-N3 | 1.344 |
| N3-C4 | 1.449 |
| C4-C5 | 1.544 |
| C5-N6 | 1.457 |
| N6-C7 | 1.434 |
| C7-O8 | 1.445 |
| C2-C9 | 1.483 |
| C9:N10 | 1.317 |
| N10:C11 | 1.365 |
| C11-C12 | 1.472 |
| C12=N13 | 1.270 |
| N13-C14 | 1.447 |
| C14-C15 | 1.535 |
| C15-C16 | 1.538 |
| C16-N17 | 1.482 |
| C11:N18 | 1.333 |
| N18:N19 | 1.341 |
| O8-C4 | 1.410 |
| N19:C9 | 1.339 |
| N17-C14 | 1.475 |

| angle | value (degrees) |
| --- | --- |
| O1-C2-N3 | 126.9 |
| O1-C2-C9 | 119.6 |
| N3-C2-C9 | 113.5 |
| C2-N3-C4 | 124.9 |
| N3-C4-C5 | 115.1 |
| N3-C4-O8 | 110.5 |
| C5-C4-O8 | 104.7 |
| C4-C5-N6 | 104.8 |
| C5-N6-C7 | 102.2 |
| N6-C7-O8 | 107.4 |
| C7-O8-C4 | 107.8 |
| C2-C9-N10 | 128.5 |
| C2-C9-N19 | 121.4 |
| N10-C9-N19 | 110.1 |

C#C[C@H]1C=CCC[C@@H]1C=O

| bond | length (Å) |
| --- | --- |
| C1#C2 | 1.206 |
| C2-C3 | 1.466 |
| C3-C4 | 1.511 |
| C4=C5 | 1.332 |
| C5-C6 | 1.500 |
| C6-C7 | 1.524 |
| C7-C8 | 1.529 |
| C8-C9 | 1.510 |
| C9=O10 | 1.206 |
| C8-C3 | 1.532 |

| angle | value (degrees) |
| --- | --- |
| C1-C2-C3 | 178.7 |
| C2-C3-C4 | 110.5 |
| C2-C3-C8 | 110.7 |
| C4-C3-C8 | 111.4 |
| C3-C4-C5 | 123.6 |
| C4-C5-C6 | 123.7 |
| C5-C6-C7 | 111.6 |
| C6-C7-C8 | 110.6 |
| C7-C8-C9 | 109.9 |
| C7-C8-C3 | 111.3 |
| C9-C8-C3 | 111.7 |
| C8-C9-O10 | 125.3 |

CC(=O)O[C@H]1C[C@H](c2ccccc2)OC1=O

| bond | length (Å) |
| --- | --- |
| C1-C2 | 1.497 |
| C2=O3 | 1.202 |
| C2-O4 | 1.353 |
| O4-C5 | 1.417 |
| C5-C6 | 1.515 |
| C6-C7 | 1.534 |
| C7-C8 | 1.511 |
| C8:C9 | 1.391 |
| C9:C10 | 1.393 |
| C10:C11 | 1.388 |
| C11:C12 | 1.392 |
| C12:C13 | 1.388 |
| C7-O14 | 1.441 |
| O14-C15 | 1.355 |
| C15=O16 | 1.192 |
| C15-C5 | 1.523 |
| C13:C8 | 1.396 |

| angle | value (degrees) |
| --- | --- |
| C1-C2-O3 | 126.3 |
| C1-C2-O4 | 110.6 |
| O3-C2-O4 | 123.0 |
| C2-O4-C5 | 114.8 |
| O4-C5-C6 | 115.3 |
| O4-C5-C15 | 108.1 |
| C6-C5-C15 | 103.0 |
| C5-C6-C7 | 101.1 |
| C6-C7-C8 | 113.1 |
| C6-C7-O14 | 104.5 |
| C8-C7-O14 | 110.9 |
| C7-C8-C9 | 122.0 |
| C7-C8-C13 | 118.6 |
| C9-C8-C13 | 119.4 |